## Proton affinities, calculated (gas phase, 298.15 K, ±3 kJ/mol)

### CC(=O)Nc1ccc2c(S(C)(=O)=O)c[nH]c2c1

ion formed: atom, proton affinity (kJ/mol)
CC(=[OH+])Nc1ccc2c(S(C)(=O)=O)c[nH]c2c1: O, 895.6
CC(=O)Nc1ccc2c(S(C)(=O)=[OH+])c[nH]c2c1: O, 862.4

### CC(=O)Nc1ccc2c(S)c[nH]c2c1

CC(=[OH+])Nc1ccc2c(S)c[nH]c2c1: O, 911.6
CC(=O)Nc1ccc2c([SH2+])c[nH]c2c1: S, 815.6

### CC(=O)Nc1ccc2c([N+](=O)[O-])c[nH]c2c1

CC(=[OH+])Nc1ccc2c([N+](=O)[O-])c[nH]c2c1: O, 885.7

### CC(=O)Nc1ccc2cc[nH]c2c1

CC(=[OH+])Nc1ccc2cc[nH]c2c1: O, 919.9

### CC(=O)Oc1c[nH]c2cc(C#N)ccc12

CC(=O)Oc1c[nH]c2cc(C#[NH+])ccc12: N, 845.6
CC(=[OH+])Oc1c[nH]c2cc(C#N)ccc12: O, 818.3

### CC(=O)Oc1c[nH]c2cc(C(C)(C)C)ccc12

CC(=[OH+])Oc1c[nH]c2cc(C(C)(C)C)ccc12: O, 862.4
CC(=O)[OH+]c1c[nH]c2cc(C(C)(C)C)ccc12: O, 781.4

### CC(=O)Oc1c[nH]c2cc(C(C)C)ccc12

CC(=[OH+])Oc1c[nH]c2cc(C(C)C)ccc12: O, 839.8
CC(=O)[OH+]c1c[nH]c2cc(C(C)C)ccc12: O, 780.2

### CC(=O)Oc1c[nH]c2cc(C=O)ccc12

CC(=O)Oc1c[nH]c2cc(C=[OH+])ccc12: O, 890.6
CC(=[OH+])Oc1c[nH]c2cc(C=O)ccc12: O, 831.5

### CC(=O)Oc1c[nH]c2cc(CN)ccc12

CC(=O)Oc1c[nH]c2cc(C[NH3+])ccc12: N, 940.3
CC(=[OH+])Oc1c[nH]c2cc(CN)ccc12: O, 839.9
CC(=O)[OH+]c1c[nH]c2cc(CN)ccc12: O, 780.2

### CC(=O)Oc1c[nH]c2cc(Cl)ccc12

CC(=[OH+])Oc1c[nH]c2cc(Cl)ccc12: O, 839.2
CC(=O)[OH+]c1c[nH]c2cc(Cl)ccc12: O, 760.5

### CC(=O)Oc1c[nH]c2cc(N(C)C)ccc12

CC(=O)Oc1c[nH]c2cc([NH+](C)C)ccc12: N, 962.4
CC(=[OH+])Oc1c[nH]c2cc(N(C)C)ccc12: O, 875.3
CC(=O)[OH+]c1c[nH]c2cc(N(C)C)ccc12: O, 792.1

### CC(=O)Oc1c[nH]c2cc(N)ccc12

CC(=O)Oc1c[nH]c2cc([NH3+])ccc12: N, 903.6
CC(=[OH+])Oc1c[nH]c2cc(N)ccc12: O, 867.9
CC(=O)[OH+]c1c[nH]c2cc(N)ccc12: O, 785.5